## Reaction thermochemistry (calculated, gas phase, 298.15 K, from a machine-learned potential, ±0.8 kcal/mol)

reaction: heat of reaction (kcal/mol); ΔG (kcal/mol)
C=COC(C=CC(=O)OC)c1ccncc1 + chlorine (ClCl) → C=COC(C=CC(=O)OCCl)c1ccncc1 + hydrogen chloride (Cl): -27.0; -26.6
C=COC(C=CC(=O)OC)c1ccncc1 + nitric acid (O[N+](=O)[O-]) → C=COC(C=CC(=O)OC)c1ccncc1[N+](=O)[O-] + water (O): -25.5; -23.7
C=COC(C=CC(C)(C)C)C(F)(F)F + chlorine (ClCl) → C=COC(Cl)(C=CC(C)(C)C)C(F)(F)F + hydrogen chloride (Cl): -27.2; -26.5
C=COC(C=CC(C)(C)C)C(F)(F)F + bromine (BrBr) → C=COC(C(Br)C(Br)C(C)(C)C)C(F)(F)F: -20.9; -8.7
C=COC(C=CC(C)=O)CO + hydrogen cyanide (C#N) → C=COC(C=CC(C)(O)C#N)CO: -6.7; 4.6
C=COC(C=CC(C)=O)CO → C=COC(=C)C=CC(C)=O + water (O): 3.8; -7.7
C=COC(C=CC(C)=O)S(C)=O + water (O) → C=COC(C=CC(C)(O)O)S(C)=O: -3.5; 8.1
C=COC(C=CC(C)=O)S(C)=O + hydrogen cyanide (C#N) → C=COC(C=CC(C)(O)C#N)S(C)=O: -8.9; 2.8
C=COC(C=CC(C)=O)c1ccncc1 + chlorine (ClCl) → C=COC(C=CC(C)=O)c1ccncc1Cl + hydrogen chloride (Cl): -29.2; -28.1
C=COC(C=CC(C)=O)c1ccncc1 + 1,3-butadiene (C=CC=C) → CC(=O)C=CC(OC1CC=CCC1)c1ccncc1: -38.8; -23.9
C=COC(C=CC(C)C)B(O)O + bromine (BrBr) → CC(C)C=CC(OC(Br)CBr)B(O)O: -30.0; -18.6
C=COC(C=CC(C)C)B(O)O + 1,3-butadiene (C=CC=C) → CC(C)C=CC(OC1CC=CCC1)B(O)O: -38.7; -24.2